Isomers, calculated (isolated molecules, 298.15 K):

**C12H24N2O3 (±1.1 kJ/mol)**

| isomer | relative enthalpy (kJ/mol) |
| --- | --- |
| CC[C@@H]1CCC[C@H]([N+](=O)[O-])[C@@H](CN)[C@@H](OC)C1 | 0 |
| CC[C@@H]1CCC[C@@H]([N+](=O)[O-])[C@H](CN)[C@H](OC)C1 | 1 |
| CC[C@@H]1CCC[C@@H]([N+](=O)[O-])[C@@H](CN)[C@H](OC)C1 | 7 |
| CC[C@@H]1CCC[C@@H]([N+](=O)[O-])[C@@H](CN)[C@@H](OC)C1 | 17 |

**C17H21FN4O (±4 kJ/mol)**

| isomer | relative enthalpy (kJ/mol) |
| --- | --- |
| N#C[C@@H]1CCC[C@@H]2N[C@@H](F)CC[C@H]2[C@H]1C(=O)Nc1ccccn1 | 0 |
| NCc1cc(F)c2c(c1)CC[C@@H](OCc1nccnn1)CCC2 | 243 |

**C14H25NO3S (±1.2 kJ/mol)**

| isomer | relative enthalpy (kJ/mol) |
| --- | --- |
| CO[C@@H]1C[C@@H]2SCC[C@@H]2N[C@H]1C[C@@H]1CCCCOO1 | 0 |
| CO[C@@H]1C[C@@H]2SCC[C@@H]2N[C@H]1C[C@H]1CCCCOO1 | 0 |
| CO[C@@H]1C[C@@H]2SCC[C@H]2N[C@H]1C[C@@H]1CCCCOO1 | 3 |
| CO[C@@H]1C[C@@H]2SCC[C@H]2N[C@@H]1C[C@@H]1CCCCOO1 | 7 |

**C14H17F3N4O3 (±4 kJ/mol)**

| isomer | relative enthalpy (kJ/mol) |
| --- | --- |
| O=C(Nc1ccnnc1)[C@@H]1NCC[C@H]2CCCO[C@@]21OC(F)(F)F | 0 |
| CCOc1ocnc1COc1nnc(C(C)C)cc1NC(F)(F)F | 85 |